**Calculated isomers (gas phase, 298.15 K)**

C15H18O3 (±0.8 kcal/mol):

isomer: ΔH relative to the lowest isomer listed (kcal/mol)
CC(=O)O[C@H]1CCC(=O)[C@@H](Cc2ccccc2)C1: 0.0
CC(=O)O[C@H]1C[C@@H](Cc2ccccc2)CCC1=O: 1.4
CC#CCC(=O)O[C@H](C)Cc1ccc(OC)cc1: 52.9
C#CCCC(=O)O[C@H](C)Cc1ccc(OC)cc1: 54.2

C6H14N4O3 (±0.2 kcal/mol):

NN[C@H]1CC[C@@H]([N+](=O)[O-])C[C@H]1NO: 0.0
NN[C@H]1CC[C@@H]([N+](=O)[O-])C[C@@H]1NO: 0.8
NN[C@H]1CC[C@H]([N+](=O)[O-])C[C@H]1NO: 1.3
NN[C@H]1CC[C@H]([N+](=O)[O-])C[C@@H]1NO: 2.3